Reaction thermochemistry (calculated, gas phase, 298.15 K, from a machine-learned potential, ±0.7 kcal/mol)

| reaction | heat of reaction (kcal/mol) |
| --- | --- |
| C#CCN=CCC(=O)O + hydrogen ([H][H]) = C#CCNCCC(=O)O | -23.6 |
| C#CCN=CCC(=O)O + chlorine (ClCl) = C#CC(Cl)N=CCC(=O)O + hydrogen chloride (Cl) | -27.6 |
| CN(C)C1CCCCC1CO + methane (C) = CC1CCCCC1N(C)C + methanol (CO) | 6.5 |
| CN(C)C1CCCCC1CO + chlorine (ClCl) = CN(C)C1CCCC(Cl)C1CO + hydrogen chloride (Cl) | -33.3 |
| O=C(O)C1CCC(Cl)CC1 + methylamine (CN) = CNC(=O)C1CCC(Cl)CC1 + water (O) | -6.7 |
| O=C(O)C1CCC(Cl)CC1 + chlorine (ClCl) = O=C(O)C1CCC(Cl)C(Cl)C1 + hydrogen chloride (Cl) | -29.5 |
| COc1ccc(C2CCC=C2S)cc1 + hydrogen bromide (Br) = COc1ccc(C2CCCC2(S)Br)cc1 | -11.9 |
| COc1ccc(C2CCC=C2S)cc1 + chlorine (ClCl) = COc1ccc(C2(Cl)CCC=C2S)cc1 + hydrogen chloride (Cl) | -30.2 |